Reaction enthalpies from bond strengths, calculated (isolated molecules, 298.15 K, bond dissociation enthalpies in kcal/mol, from a machine-learned potential, ±0.5 kcal/mol):

Sc1ccc(C2CC2)cc1 + hydrogen chloride, Cl → Sc1ccc(C2CC2Cl)cc1 + hydrogen, [H][H]; broken C-H in Sc1ccc(C2CC2)cc1 108.9, Cl-H in hydrogen chloride, Cl 103.0; formed C-Cl in Sc1ccc(C2CC2Cl)cc1 91.3, H-H in hydrogen, [H][H] 104.1; ΔH 211.9 - 195.4 = 16.5 kcal/mol

[N-]=[N+]=Cc1ccc(CO)cc1 + chloromethane, CCl → CC(O)c1ccc(C=[N+]=[N-])cc1 + hydrogen chloride, Cl; broken C-H in [N-]=[N+]=Cc1ccc(CO)cc1 81.9, C-Cl in chloromethane, CCl 83.6; formed C-C in CC(O)c1ccc(C=[N+]=[N-])cc1 74.2, H-Cl in hydrogen chloride, Cl 103.0; ΔH 165.5 - 177.2 = -11.7 kcal/mol